Enthalpies of homolysis (computed, gas phase, 298.15 K, machine-learned potential, ±0.5 kcal/mol)

NNc1cc2ccccc2cn1:

bond: radicals formed | enthalpy of homolysis (kcal/mol)
- C-H: NNc1[c]c2ccccc2cn1 + hydrogen atom, [H] | 113.5
- C-H: NNc1cc2[c]cccc2cn1 + hydrogen atom, [H] | 113.3
- C-H: NNc1cc2cc[c]cc2cn1 + hydrogen atom, [H] | 113.2
- C-H: NNc1cc2ccc[c]c2cn1 + hydrogen atom, [H] | 113.2
- C-H: NNc1cc2c[c]ccc2cn1 + hydrogen atom, [H] | 112.5
- C-H: NNc1cc2ccccc2[c]n1 + hydrogen atom, [H] | 106.4
- C-N: [NH]N + [c]1cc2ccccc2cn1 | 85.9
- N-H: [NH]Nc1cc2ccccc2cn1 + hydrogen atom, [H] | 79.5
- N-H: N[N]c1cc2ccccc2cn1 + hydrogen atom, [H] | 73.4
- N-N: amino radical, [NH2] + [NH]c1cc2ccccc2cn1 | 55.1

NNc1ccc(B(O)O)cc1:

- B-O: NNc1ccc([B]O)cc1 + hydroxyl radical, [OH] | 145.9
- C-B: NNc1cc[c]cc1 + O[B]O | 117.6
- O-H: NNc1ccc(B([O])O)cc1 + hydrogen atom, [H] | 113.0
- C-H: NNc1[c]cc(B(O)O)cc1 + hydrogen atom, [H] | 112.4
- C-H: NNc1c[c]c(B(O)O)cc1 + hydrogen atom, [H] | 112.3
- C-N: [NH]N + OB(O)c1cc[c]cc1 | 83.0
- N-H: [NH]Nc1ccc(B(O)O)cc1 + hydrogen atom, [H] | 80.1
- N-H: N[N]c1ccc(B(O)O)cc1 + hydrogen atom, [H] | 76.0
- N-N: amino radical, [NH2] + [NH]c1ccc(B(O)O)cc1 | 54.5

NNc1ccc(CO)cc1F:

- C-F: NNc1[c]cc(CO)cc1 + fluorine atom, [F] | 126.2
- C-H: NNc1ccc(CO)[c]c1F + hydrogen atom, [H] | 115.0
- C-H: NNc1c[c]c(CO)cc1F + hydrogen atom, [H] | 113.3
- C-H: NNc1[c]cc(CO)cc1F + hydrogen atom, [H] | 113.0
- O-H: NNc1ccc(C[O])cc1F + hydrogen atom, [H] | 105.0
- C-C: NNc1cc[c]cc1F + [CH2]O | 100.1
- C-N: [NH]N + OCc1cc[c]c(F)c1 | 85.8
- C-H: NNc1ccc([CH]O)cc1F + hydrogen atom, [H] | 83.0
- C-O: [CH2]c1ccc(NN)c(F)c1 + hydroxyl radical, [OH] | 80.2
- N-H: [NH]Nc1ccc(CO)cc1F + hydrogen atom, [H] | 79.6
- N-H: N[N]c1ccc(CO)cc1F + hydrogen atom, [H] | 76.6
- N-N: amino radical, [NH2] + [NH]c1ccc(CO)cc1F | 52.9

NNc1ccc(F)cc1:

- C-F: NNc1cc[c]cc1 + fluorine atom, [F] | 126.4
- C-H: NNc1c[c]c(F)cc1 + hydrogen atom, [H] | 115.0
- C-H: NNc1[c]cc(F)cc1 + hydrogen atom, [H] | 113.0
- C-N: [NH]N + Fc1cc[c]cc1 | 83.7
- N-H: [NH]Nc1ccc(F)cc1 + hydrogen atom, [H] | 79.7
- N-H: N[N]c1ccc(F)cc1 + hydrogen atom, [H] | 75.0
- N-N: amino radical, [NH2] + [NH]c1ccc(F)cc1 | 53.1

NNc1ccc(NS(=O)(=O)C23NCSCC2CCCCO3)cc1:

- C-H: NNc1c[c]c(NS(=O)(=O)C23NCSCC2CCCCO3)cc1 + hydrogen atom, [H] | 113.6
- C-H: NNc1[c]cc(NS(=O)(=O)C23NCSCC2CCCCO3)cc1 + hydrogen atom, [H] | 112.9
- C-N: NNc1cc[c]cc1 + [NH]S(=O)(=O)C12NCSCC1CCCCO2 | 108.4
- C-H: NNc1ccc(NS(=O)(=O)C23NCSCC2CCC[CH]O3)cc1 + hydrogen atom, [H] | 97.9
- C-H: NNc1ccc(NS(=O)(=O)C23NCSCC2[CH]CCCO3)cc1 + hydrogen atom, [H] | 97.3
- C-H: NNc1ccc(NS(=O)(=O)C23NCSCC2CC[CH]CO3)cc1 + hydrogen atom, [H] | 97.2
- C-H: NNc1ccc(NS(=O)(=O)C23NCSCC2C[CH]CCO3)cc1 + hydrogen atom, [H] | 96.5
- C-H: NNc1ccc(NS(=O)(=O)C23NCS[CH]C2CCCCO3)cc1 + hydrogen atom, [H] | 94.6
- N-H: NNc1ccc(NS(=O)(=O)C23[N]CSCC2CCCCO3)cc1 + hydrogen atom, [H] | 94.6
- C-H: NNc1ccc(NS(=O)(=O)C23NCSC[C]2CCCCO3)cc1 + hydrogen atom, [H] | 92.7
- C-H: NNc1ccc(NS(=O)(=O)C23N[CH]SCC2CCCCO3)cc1 + hydrogen atom, [H] | 89.2
- N-H: NNc1ccc([N]S(=O)(=O)C23NCSCC2CCCCO3)cc1 + hydrogen atom, [H] | 88.3
- C-N: [NH]N + O=S(=O)(Nc1cc[c]cc1)C12NCSCC1CCCCO2 | 84.5
- N-H: [NH]Nc1ccc(NS(=O)(=O)C23NCSCC2CCCCO3)cc1 + hydrogen atom, [H] | 79.7
- N-H: N[N]c1ccc(NS(=O)(=O)C23NCSCC2CCCCO3)cc1 + hydrogen atom, [H] | 75.1
- C-S: NNc1ccc(N[S](=O)=O)cc1 + C1CCC2CSCN[C]2OC1 | 64.3
- N-N: amino radical, [NH2] + [NH]c1ccc(NS(=O)(=O)C23NCSCC2CCCCO3)cc1 | 52.9
- N-S: [NH]c1ccc(NN)cc1 + O=[S](=O)C12NCSCC1CCCCO2 | 52.2

NNc1ccc(S)nc1:

- C-H: NNc1c[c]c(S)nc1 + hydrogen atom, [H] | 113.2
- C-H: NNc1[c]cc(S)nc1 + hydrogen atom, [H] | 112.6
- C-H: NNc1[c]nc(S)cc1 + hydrogen atom, [H] | 106.7
- C-S: NNc1cc[c]nc1 + sulfanyl radical, [SH] | 85.1
- C-N: [NH]N + Sc1cc[c]cn1 | 83.9
- S-H: NNc1ccc([S])nc1 + hydrogen atom, [H] | 81.7
- N-H: [NH]Nc1ccc(S)nc1 + hydrogen atom, [H] | 79.5
- N-H: N[N]c1ccc(S)nc1 + hydrogen atom, [H] | 74.3
- N-N: amino radical, [NH2] + [NH]c1ccc(S)nc1 | 51.8